# Conformers of NC(=O)[SiH2]OCc1ccc(F)cc1 (calculated, isolated molecules, atoms numbered as in the SMILES, hydrogens last, machine-learned potential, ±0.1 kcal/mol)

conformer  shape                                                                                         energy above the lowest (kcal/mol)
1          H14-N1-C2-O3 -5°; N1-C2-Si4-O5 1°; C2-Si4-O5-C6 -88°; Si4-O5-C6-C7 75°; O5-C6-C7-C8 73°       0.00
2          H14-N1-C2-O3 -4°; N1-C2-Si4-O5 1°; C2-Si4-O5-C6 -84°; Si4-O5-C6-C7 79°; O5-C6-C7-C8 66°       0.06
3          H14-N1-C2-O3 175°; N1-C2-Si4-O5 128°; C2-Si4-O5-C6 57°; Si4-O5-C6-C7 59°; O5-C6-C7-C8 78°     0.66
4          H14-N1-C2-O3 -2°; N1-C2-Si4-O5 -126°; C2-Si4-O5-C6 -59°; Si4-O5-C6-C7 122°; O5-C6-C7-C8 -96°  1.55